Computed conformers (isolated molecules, atoms numbered as in the SMILES, hydrogens last, ±0.1 kcal/mol)

Cc1cccc(OCC(C)C)c1:

conformer	shape	energy above the lowest (kcal/mol)
1	C5-C6-O7-C8 0°; C6-O7-C8-C9 -179°; O7-C8-C9-C10 61°	0.00
2	C5-C6-O7-C8 -179°; C6-O7-C8-C9 179°; O7-C8-C9-C10 -62°	0.06
3	C5-C6-O7-C8 2°; C6-O7-C8-C9 179°; O7-C8-C9-C10 -61°	0.07
4	C5-C6-O7-C8 0°; C6-O7-C8-C9 179°; O7-C8-C9-C10 -63°	0.28
5	C5-C6-O7-C8 -177°; C6-O7-C8-C9 180°; O7-C8-C9-C10 64°	0.50

c1cnnc(CCC2CCCCC2)c1:

conformer	shape	energy above the lowest (kcal/mol)
1	N4-C5-C6-C7 62°; C5-C6-C7-C8 58°; C6-C7-C8-C9 -177°; C7 on C8 equatorial	0.00
2	N4-C5-C6-C7 -59°; C5-C6-C7-C8 -66°; C6-C7-C8-C9 76°; C7 on C8 equatorial	1.79
3	N4-C5-C6-C7 -103°; C5-C6-C7-C8 61°; C6-C7-C8-C9 59°	5.41
4	N4-C5-C6-C7 104°; C5-C6-C7-C8 -61°; C6-C7-C8-C9 180°	5.69
5	N4-C5-C6-C7 67°; C5-C6-C7-C8 63°; C6-C7-C8-C9 58°	5.75

CC(=O)C/C=N/C(=O)Cc1ccc(F)cc1:

conformer	shape	energy above the lowest (kcal/mol)
1	C1-C2-C4-C5 -88°; C2-C4-C5-N6 104°; C5-N6-C7-O8 -56°; N6-C7-C9-C10 -46°; C7-C9-C10-C11 118°	0.00
2	C1-C2-C4-C5 175°; C2-C4-C5-N6 116°; C5-N6-C7-O8 -84°; N6-C7-C9-C10 -87°; C7-C9-C10-C11 -82°	0.08
3	C1-C2-C4-C5 179°; C2-C4-C5-N6 113°; C5-N6-C7-O8 -84°; N6-C7-C9-C10 -89°; C7-C9-C10-C11 -82°	0.11
4	C1-C2-C4-C5 -64°; C2-C4-C5-N6 111°; C5-N6-C7-O8 -51°; N6-C7-C9-C10 -52°; C7-C9-C10-C11 -71°	0.35